Conformers, computed (gas phase, atoms numbered as in the SMILES, hydrogens last, ±0.1 kcal/mol)

C[P@@](CS(C)(=O)=O)c1cnc(F)c2nnncc12:

{"conformer": "1", "shape": "C1-P2-C3-S4 72°; P2-C3-S4-C5 -171°; C1-P2-C8-C9 0°", "energy_above_the_lowest_kcal_per_mol": 0.00}
{"conformer": "2", "shape": "C1-P2-C3-S4 -174°; P2-C3-S4-C5 72°; C1-P2-C8-C9 -30°", "energy_above_the_lowest_kcal_per_mol": 0.70}
{"conformer": "3", "shape": "C1-P2-C3-S4 62°; P2-C3-S4-C5 85°; C1-P2-C8-C9 -11°", "energy_above_the_lowest_kcal_per_mol": 1.36}
{"conformer": "4", "shape": "C1-P2-C3-S4 -85°; P2-C3-S4-C5 -69°; C1-P2-C8-C9 -52°", "energy_above_the_lowest_kcal_per_mol": 1.37}
{"conformer": "5", "shape": "C1-P2-C3-S4 -178°; P2-C3-S4-C5 177°; C1-P2-C8-C9 -17°", "energy_above_the_lowest_kcal_per_mol": 1.40}

O=C[C@@H]1C[C@H](F)c2conc21:

{"conformer": "1", "shape": "O1-C2-C3-C4 -18°", "energy_above_the_lowest_kcal_per_mol": 0.00}
{"conformer": "2", "shape": "O1-C2-C3-C4 -115°", "energy_above_the_lowest_kcal_per_mol": 0.68}
{"conformer": "3", "shape": "O1-C2-C3-C4 -8°", "energy_above_the_lowest_kcal_per_mol": 0.71}
{"conformer": "4", "shape": "O1-C2-C3-C4 122°", "energy_above_the_lowest_kcal_per_mol": 1.93}

C(=N/OCC[C@@H]1C[C@@H]2c3nncnc3[C@H]12)/n1cncn1:

{"conformer": "1", "shape": "C1-N2-O3-C4 -177°; N2-O3-C4-C5 89°; O3-C4-C5-C6 -76°; C4-C5-C6-C7 -177°; N2-C1-N16-C17 6°", "energy_above_the_lowest_kcal_per_mol": 0.00}
{"conformer": "2", "shape": "C1-N2-O3-C4 179°; N2-O3-C4-C5 -177°; O3-C4-C5-C6 61°; C4-C5-C6-C7 167°; N2-C1-N16-C17 3°", "energy_above_the_lowest_kcal_per_mol": 0.41}
{"conformer": "3", "shape": "C1-N2-O3-C4 -172°; N2-O3-C4-C5 73°; O3-C4-C5-C6 58°; C4-C5-C6-C7 -77°; N2-C1-N16-C17 -2°", "energy_above_the_lowest_kcal_per_mol": 0.60}
{"conformer": "4", "shape": "C1-N2-O3-C4 176°; N2-O3-C4-C5 -74°; O3-C4-C5-C6 -59°; C4-C5-C6-C7 -68°; N2-C1-N16-C17 1°", "energy_above_the_lowest_kcal_per_mol": 0.81}
{"conformer": "5", "shape": "C1-N2-O3-C4 -179°; N2-O3-C4-C5 177°; O3-C4-C5-C6 -64°; C4-C5-C6-C7 -70°; N2-C1-N16-C17 -4°", "energy_above_the_lowest_kcal_per_mol": 1.13}

C(=N/OCC[C@@H]1C[C@H]2c3nncnc3[C@@H]12)/n1cncn1:

{"conformer": "1", "shape": "C1-N2-O3-C4 -171°; N2-O3-C4-C5 88°; O3-C4-C5-C6 -60°; C4-C5-C6-C7 -176°; N2-C1-N16-C17 -5°", "energy_above_the_lowest_kcal_per_mol": 0.00}
{"conformer": "2", "shape": "C1-N2-O3-C4 -174°; N2-O3-C4-C5 73°; O3-C4-C5-C6 59°; C4-C5-C6-C7 -79°; N2-C1-N16-C17 -3°", "energy_above_the_lowest_kcal_per_mol": 0.72}
{"conformer": "3", "shape": "C1-N2-O3-C4 174°; N2-O3-C4-C5 -71°; O3-C4-C5-C6 -59°; C4-C5-C6-C7 -72°; N2-C1-N16-C17 1°", "energy_above_the_lowest_kcal_per_mol": 0.81}
{"conformer": "4", "shape": "C1-N2-O3-C4 177°; N2-O3-C4-C5 -74°; O3-C4-C5-C6 176°; C4-C5-C6-C7 -73°; N2-C1-N16-C17 2°", "energy_above_the_lowest_kcal_per_mol": 1.19}
{"conformer": "5", "shape": "C1-N2-O3-C4 -179°; N2-O3-C4-C5 -177°; O3-C4-C5-C6 67°; C4-C5-C6-C7 175°; N2-C1-N16-C17 0°", "energy_above_the_lowest_kcal_per_mol": 1.23}